**Conformers, calculated (gas phase, atoms numbered as in the SMILES, hydrogens last, machine-learned potential, ±0.004 eV)**

CC(C)(C)[C@@H]1C[C@H](N)CCC1=O

conformer: shape | ΔE (eV)
1: C1-C2-C5-C6 -176°; C6-C7-N8-H26 179° | 0.000
2: C1-C2-C5-C6 60°; C6-C7-N8-H26 57° | 0.006
3: C1-C2-C5-C6 73°; C6-C7-N8-H26 -176° | 0.107
4: C1-C2-C5-C6 -52°; C6-C7-N8-H26 62° | 0.133
5: C1-C2-C5-C6 67°; C6-C7-N8-H26 170° | 0.140

N#CC[C@@H]1CCSC1

conformer: shape; ΔE (eV)
1: C2-C3-C4-C5 -59°; 0.000
2: C2-C3-C4-C5 -177°; 0.013
3: C2-C3-C4-C5 -63°; 0.020
4: C2-C3-C4-C5 59°; 0.023
5: C2-C3-C4-C5 179°; 0.028

NCC(=O)Cc1ccccc1

conformer: shape | ΔE (eV)
1: H12-N1-C2-C3 47°; N1-C2-C3-O4 -9°; C2-C3-C5-C6 -82°; C3-C5-C6-C7 -65° | 0.000
2: H12-N1-C2-C3 -28°; N1-C2-C3-O4 15°; C2-C3-C5-C6 82°; C3-C5-C6-C7 -120° | 0.038
3: H12-N1-C2-C3 -28°; N1-C2-C3-O4 17°; C2-C3-C5-C6 -51°; C3-C5-C6-C7 104° | 0.039
4: H12-N1-C2-C3 -56°; N1-C2-C3-O4 1°; C2-C3-C5-C6 180°; C3-C5-C6-C7 89° | 0.057